Calculated geometry (isolated molecules, Å, at the energy minimum):

**CC#CCC(=O)OC(=O)C[Si](C)(C)C, C10H16O3Si**

30
C10H16O3Si
H -0.547 4.259 0.494
C 2.021 -0.457 0.626
H 2.147 -3.465 -0.514
C 1.755 0.985 0.405
H -0.079 -0.093 -1.841
H -3.724 1.188 -1.672
H 2.920 -0.718 0.070
O 2.060 1.625 -0.564
H -1.181 -0.334 1.159
H -3.540 0.266 -0.178
C 1.265 -3.329 0.114
C -0.092 3.308 0.228
C 0.238 -1.133 -1.759
H 1.120 -1.261 -2.389
C -1.102 2.359 -0.231
H -1.704 -1.973 0.752
C -1.964 1.599 -0.595
H 0.507 -4.040 -0.219
H 2.175 -0.652 1.687
H 0.644 3.477 -0.558
H 1.537 -3.591 1.138
H -0.553 -1.770 -2.159
H -2.576 -0.150 -1.597
C 0.651 2.844 1.463
H -0.638 -1.703 2.129
C -3.006 0.677 -1.034
Si 0.620 -1.583 0.008
C -0.865 -1.376 1.114
O 0.806 3.512 2.436
O 1.105 1.531 1.489

Rotational constants (GHz): 0.773, 0.463, 0.357

**N[C@@H]1CCC=C1O, C5H9NO**

16
C5H9NO
C -0.548 1.636 0.358
H -0.235 -2.190 -1.641
C -0.290 -0.727 -0.198
H -1.158 -1.249 0.218
H -1.499 1.779 0.878
H 0.982 1.480 2.066
H 1.400 -1.984 0.906
C -0.697 0.625 -0.797
C 0.474 0.983 1.254
H -0.231 2.616 0.001
H -1.692 0.614 -1.240
O 1.387 -1.238 1.523
H 1.075 -1.220 -1.638
C 0.606 -0.306 0.936
N 0.407 -1.693 -1.041
H 0.019 0.873 -1.583

Rotational constants (GHz): 3.754, 2.890, 1.743

**O=C[C@@H]1CCSc2ncccc2C1, C10H11NOS**

24
C10H11NOS
C -1.227 0.154 1.192
C 1.247 -0.573 -0.850
C 1.139 -1.234 1.622
H 2.718 -1.676 0.264
O 1.472 -1.128 -3.192
C -1.463 1.694 -0.607
H 1.462 -0.234 1.911
C -0.972 0.473 -0.152
S -0.646 -1.357 1.913
H 1.235 -2.569 -0.053
H -3.030 2.651 2.221
H 3.078 -1.058 -1.993
C -2.198 2.509 0.240
H -0.412 -0.105 -2.112
H -1.286 1.986 -1.634
C -2.437 2.064 1.532
H 1.654 0.403 -0.553
H -0.701 -1.449 -1.026
C 1.628 -1.589 0.228
H -2.594 3.456 -0.096
N -1.954 0.916 2.010
C 1.984 -0.947 -2.116
C -0.257 -0.453 -1.092
H 1.560 -1.934 2.344

Rotational constants (GHz): 1.122, 0.563, 0.401